Electron affinities of radicals (calculated, isolated molecules, 298.15 K, ±0.5 kcal/mol)

radical: anion, electron affinity (kcal/mol)
CC(C)(C)[CH]C(=O)C=C(O)C(F)F: CC(C)(C)[CH-]C(=O)C=C(O)C(F)F, 60.7
CC(C)(C)CC(=O)C=C([O])C(F)F: CC(C)(C)CC(=O)C=C([O-])C(F)F, 78.0
CC(C)C([O])=CC(=O)CC(C)(C)C: CC(C)C([O-])=CC(=O)CC(C)(C)C, 68.2
CC(C)C(O)=CC(=O)[CH]C(C)(C)C: CC(C)C(O)=CC(=O)[CH-]C(C)(C)C, 51.8
CC(C)C([O])=CC(=O)CC1CO1: CC(C)C([O-])=CC(=O)CC1CO1, 71.9
CC(C)C(O)=CC(=O)[CH]C1CO1: CC(C)C(O)=CC(=O)[CH-]C1CO1, 56.2
CC(C)CC(=O)C=C([O])C(=O)O: CC(C)CC(=O)C=C([O-])C(=O)O, 85.8
CC(C)CC(=O)C=C(O)C([O])=O: CC(C)CC(=O)C=C(O)C(=O)[O-], 99.9
CC(C)[CH]C(=O)C=C(O)C(N)=O: CC(C)[CH-]C(=O)C=C(O)C(N)=O, 56.8
CC(C)CC(=O)C=C([O])C(N)=O: CC(C)CC(=O)C=C([O-])C(N)=O, 76.3
CC(C)CC(=O)C=C(O)C([NH])=O: CC(C)CC(=O)C=C(O)C([NH-])=O, 87.1
CC([O])=CC(=O)C[SiH3]: CC([O-])=CC(=O)C[SiH3], 68.8
CC(O)=CC(=O)[CH][SiH3]: CC(O)=CC(=O)[CH-][SiH3], 61.3